Conformers of NC[C@H](F)Br, computed (isolated molecules, atoms numbered as in the SMILES, hydrogens last, ±0.4 kJ/mol):

conformer: shape, ΔE (kJ/mol)
1: H6-N1-C2-C3 61°; N1-C2-C3-F4 59°, 0.0
2: H6-N1-C2-C3 57°; N1-C2-C3-F4 -60°, 1.3
3: H6-N1-C2-C3 72°; N1-C2-C3-F4 -63°, 2.4
4: H6-N1-C2-C3 -73°; N1-C2-C3-F4 -174°, 2.5
5: H6-N1-C2-C3 -170°; N1-C2-C3-F4 61°, 10.0